Conformers, computed (gas phase, atoms numbered as in the SMILES, hydrogens last, machine-learned potential, ±0.1 kcal/mol)

CC(C)(C)C/C=C\CS(C)(=O)=O:

conformer	shape	energy above the lowest (kcal/mol)
1	C1-C2-C5-C6 56°; C2-C5-C6-C7 105°; C6-C7-C8-S9 113°; C7-C8-S9-C10 -64°	0.00
2	C1-C2-C5-C6 -58°; C2-C5-C6-C7 -116°; C6-C7-C8-S9 136°; C7-C8-S9-C10 -62°	0.39
3	C1-C2-C5-C6 66°; C2-C5-C6-C7 -111°; C6-C7-C8-S9 -87°; C7-C8-S9-C10 -54°	0.63
4	C1-C2-C5-C6 -54°; C2-C5-C6-C7 -106°; C6-C7-C8-S9 -95°; C7-C8-S9-C10 -175°	1.19

CC[C@H](Cl)CC#N:

conformer	shape	energy above the lowest (kcal/mol)
1	C1-C2-C3-Cl4 -65°; C2-C3-C5-C6 -64°	0.00
2	C1-C2-C3-Cl4 66°; C2-C3-C5-C6 -58°	0.40
3	C1-C2-C3-Cl4 -62°; C2-C3-C5-C6 -174°	1.04
4	C1-C2-C3-Cl4 -172°; C2-C3-C5-C6 -175°	1.67
5	C1-C2-C3-Cl4 -177°; C2-C3-C5-C6 -79°	1.84

FC(F)c1ncncc1O[C@H]1CCCC[C@H]2CCCC[C@H]2C1:

conformer	shape	energy above the lowest (kcal/mol)
1	F1-C2-C4-N5 -122°; C8-C9-O10-C11 4°; C9-O10-C11-C12 149°; C15 on C16 axial; C22 on C21 equatorial	0.00
2	F1-C2-C4-N5 -119°; C8-C9-O10-C11 -14°; C9-O10-C11-C12 164°	0.12
3	F1-C2-C4-N5 -94°; C8-C9-O10-C11 -2°; C9-O10-C11-C12 155°	1.58
4	F1-C2-C4-N5 -147°; C8-C9-O10-C11 -112°; C9-O10-C11-C12 69°	1.65
5	F1-C2-C4-N5 121°; C8-C9-O10-C11 0°; C9-O10-C11-C12 160°	1.93